**Calculated conformers (gas phase, atoms numbered as in the SMILES, hydrogens last, machine-learned potential, ±0.4 kJ/mol)**

**COC(=O)c1ccccc1P(C)C**

| conformer | shape | ΔE (kJ/mol) |
| --- | --- | --- |
| 1 | C1-O2-C3-O4 1°; O2-C3-C5-C6 20°; C9-C10-P11-C12 -1° | 0.0 |
| 2 | C1-O2-C3-O4 6°; O2-C3-C5-C6 -144°; C9-C10-P11-C12 -12° | 4.5 |
| 3 | C1-O2-C3-O4 -1°; O2-C3-C5-C6 -48°; C9-C10-P11-C12 145° | 13.2 |
| 4 | C1-O2-C3-O4 1°; O2-C3-C5-C6 -122°; C9-C10-P11-C12 -149° | 17.4 |

**O=C(Nc1nnon1)[C@H]1CSc2ccncc2C1**

| conformer | shape | ΔE (kJ/mol) |
| --- | --- | --- |
| 1 | O1-C2-N3-C4 176°; C2-N3-C4-N5 -174°; O1-C2-C9-C10 -21° | 0.0 |
| 2 | O1-C2-N3-C4 -178°; C2-N3-C4-N5 173°; O1-C2-C9-C10 -99° | 1.4 |
| 3 | O1-C2-N3-C4 174°; C2-N3-C4-N5 8°; O1-C2-C9-C10 -20° | 5.7 |
| 4 | O1-C2-N3-C4 -176°; C2-N3-C4-N5 -28°; O1-C2-C9-C10 -92° | 6.6 |
| 5 | O1-C2-N3-C4 -3°; C2-N3-C4-N5 -176°; O1-C2-C9-C10 -29° | 6.7 |

**CC(C)(N)CC#N**

| conformer | shape | ΔE (kJ/mol) |
| --- | --- | --- |
| 1 | C1-C2-N4-H14 -179°; C1-C2-C5-C6 177° | 0.0 |
| 2 | C1-C2-N4-H14 172°; C1-C2-C5-C6 -63° | 2.1 |
| 3 | C1-C2-N4-H14 -60°; C1-C2-C5-C6 -61° | 2.9 |
| 4 | C1-C2-N4-H14 -49°; C1-C2-C5-C6 -176° | 7.4 |

17
CC(C)(N)CC#N conformer 1, 0.0 kJ/mol
C 0.5989 1.1983 1.0642
C 0.2055 0.1877 -0.0029
C 1.1241 -1.0244 0.0485
N 0.3653 0.8196 -1.3067
C -1.2552 -0.2475 0.2737
C -1.7482 -1.1671 -0.7487
N -2.0931 -1.8820 -1.5896
H -0.0402 2.0818 1.0169
H 0.5100 0.7669 2.0610
H 1.6282 1.5132 0.9070
H 2.1521 -0.7064 -0.1120
H 0.8618 -1.7451 -0.7266
H 1.0547 -1.5227 1.0154
H 0.0928 0.1861 -2.0493
H -0.2200 1.6423 -1.3841
H -1.9026 0.6308 0.2852
H -1.3340 -0.7315 1.2479

17
CC(C)(N)CC#N conformer 2, 2.1 kJ/mol
C -0.9412 -0.1878 1.1863
C 0.0095 -0.3209 0.0066
C -0.6968 0.0625 -1.2916
N 0.5239 -1.6925 -0.0051
C 1.2451 0.5697 0.2243
C 0.9158 1.9922 0.2829
N 0.6252 3.1104 0.3260
H -0.4413 -0.4743 2.1104
H -1.3028 0.8352 1.2801
H -1.8047 -0.8393 1.0458
H -1.5523 -0.5934 -1.4543
H -0.0205 -0.0417 -2.1420
H -1.0544 1.0920 -1.2642
H 1.0530 -1.8608 -0.8531
H -0.2503 -2.3452 -0.0175
H 1.9585 0.4163 -0.5873
H 1.7333 0.2775 1.1527

17
CC(C)(N)CC#N conformer 3, 2.9 kJ/mol
C 0.2195 1.0669 -1.0803
C 0.0127 -0.2091 -0.2786
C 1.3310 -0.7003 0.3000
N -0.4908 -1.2343 -1.1870
C -0.9992 0.0467 0.8651
C -0.5529 1.0658 1.8142
N -0.1667 1.8761 2.5433
H -0.7221 1.4031 -1.5183
H 0.6057 1.8667 -0.4502
H 0.9240 0.8788 -1.8876
H 2.0353 -0.8880 -0.5076
H 1.1876 -1.6305 0.8525
H 1.7578 0.0363 0.9790
H -1.3715 -0.9537 -1.6001
H -0.6465 -2.1080 -0.6999
H -1.1705 -0.8811 1.4127
H -1.9535 0.3645 0.4428

17
CC(C)(N)CC#N conformer 4, 7.4 kJ/mol
C -0.2272 -0.4677 1.5694
C -0.1583 -0.1260 0.0814
C -0.9100 1.1672 -0.1957
N -0.7249 -1.1695 -0.7706
C 1.3231 0.0204 -0.3026
C 1.5191 0.4469 -1.6874
N 1.6860 0.8146 -2.7703
H 0.3139 -1.3919 1.7789
H 0.2008 0.3256 2.1836
H -1.2656 -0.6070 1.8691
H -1.9546 1.0607 0.0991
H -0.8727 1.4118 -1.2554
H -0.4828 1.9923 0.3735
H -0.3577 -2.0783 -0.5146
H -1.7283 -1.2132 -0.6469
H 1.8329 -0.9341 -0.1614
H 1.8063 0.7482 0.3499

**C/N=C(\CS)N(C)C**

| conformer | shape | ΔE (kJ/mol) |
| --- | --- | --- |
| 1 | N2-C3-C4-S5 -91°; C3-C4-S5-H14 51°; N2-C3-N6-C7 147° | 0.0 |
| 2 | N2-C3-C4-S5 -83°; C3-C4-S5-H14 -55°; N2-C3-N6-C7 4° | 1.3 |
| 3 | N2-C3-C4-S5 103°; C3-C4-S5-H14 38°; N2-C3-N6-C7 6° | 1.4 |
| 4 | N2-C3-C4-S5 86°; C3-C4-S5-H14 -177°; N2-C3-N6-C7 -143° | 2.5 |

**O=C(c1cnns1)c1ccc(Cl)nc1OC(F)(F)F**

| conformer | shape | ΔE (kJ/mol) |
| --- | --- | --- |
| 1 | O1-C2-C3-C4 160°; O1-C2-C8-C9 -40°; N13-C14-O15-C16 -8°; C14-O15-C16-F17 66° | 0.0 |
| 2 | O1-C2-C3-C4 -19°; O1-C2-C8-C9 -41°; N13-C14-O15-C16 -12°; C14-O15-C16-F17 -175° | 2.1 |
| 3 | O1-C2-C3-C4 166°; O1-C2-C8-C9 130°; N13-C14-O15-C16 0°; C14-O15-C16-F17 180° | 5.7 |
| 4 | O1-C2-C3-C4 -11°; O1-C2-C8-C9 130°; N13-C14-O15-C16 -3°; C14-O15-C16-F17 -178° | 8.1 |

**CN(/C=C/Br)CC(N)=O**

| conformer | shape | ΔE (kJ/mol) |
| --- | --- | --- |
| 1 | C1-N2-C3-C4 -145°; C1-N2-C6-C7 -150°; N2-C6-C7-N8 29°; C6-C7-N8-H17 -173° | 0.0 |
| 2 | C1-N2-C3-C4 -8°; C1-N2-C6-C7 75°; N2-C6-C7-N8 26°; C6-C7-N8-H17 -4° | 0.4 |
| 3 | C1-N2-C3-C4 -2°; C1-N2-C6-C7 -68°; N2-C6-C7-N8 -25°; C6-C7-N8-H17 -5° | 0.4 |

18
CN(/C=C/Br)CC(N)=O conformer 1, 0.0 kJ/mol
C 0.4695 -1.9001 0.9484
N 0.1234 -0.5748 0.4525
C -1.2102 -0.2195 0.6511
C -1.9500 0.5252 -0.1766
Br -3.6981 1.0320 0.3074
C 0.6610 -0.2756 -0.8588
C 0.9417 1.2049 -1.0887
N 1.2606 1.9031 0.0258
O 0.9364 1.6742 -2.2095
H 0.0852 -2.6976 0.3040
H 0.0540 -2.0305 1.9449
H 1.5517 -1.9886 1.0109
H -1.6295 -0.5630 1.5878
H -1.6297 0.9202 -1.1269
H 0.0059 -0.6108 -1.6693
H 1.6145 -0.7931 -0.9646
H 1.3550 2.8986 -0.0594
H 1.0586 1.4953 0.9211

18
CN(/C=C/Br)CC(N)=O conformer 2, 0.4 kJ/mol
C 1.4203 -0.2034 -0.3144
N -0.0183 -0.2310 -0.1271
C -0.6524 -1.4315 -0.4275
C -0.0831 -2.4901 -1.0127
Br -1.1180 -3.9913 -1.4830
C -0.4543 0.4127 1.1005
C -0.4114 1.9337 1.0378
N -0.5270 2.4542 -0.2049
O -0.3227 2.6001 2.0495
H 1.9275 -0.9338 0.3264
H 1.6616 -0.4211 -1.3532
H 1.7901 0.7908 -0.0755
H -1.7063 -1.4556 -0.1830
H 0.9549 -2.5725 -1.2845
H -1.4904 0.1362 1.2967
H 0.1370 0.1076 1.9684
H -0.5720 1.8439 -0.9995
H -0.5358 3.4508 -0.3140

18
CN(/C=C/Br)CC(N)=O conformer 3, 0.4 kJ/mol
C 0.6054 -0.2366 1.5672
N -0.5444 -0.0605 0.7077
C -0.7573 1.1895 0.1688
C -0.0036 2.2763 0.3964
Br -0.5052 3.9517 -0.3039
C -0.9281 -1.2018 -0.0939
C 0.0343 -1.6143 -1.2086
N 0.8471 -0.6381 -1.6840
O 0.0395 -2.7528 -1.6313
H 1.5546 -0.0980 1.0368
H 0.5566 0.4795 2.3862
H 0.5835 -1.2418 1.9805
H -1.6232 1.2617 -0.4780
H 0.8763 2.3031 1.0160
H -1.0519 -2.0738 0.5447
H -1.8930 -0.9981 -0.5612
H 0.7735 0.3160 -1.3783
H 1.4363 -0.8619 -2.4652